Computed conformers (isolated molecules, atoms numbered as in the SMILES, hydrogens last, machine-learned potential, ±0.1 kcal/mol):

CCOC[P@@](C)[C@H]1NC[C@@H]2CCCC[C@@H](Cl)C[C@@]2(B(O)O)S1

{"conformer": "1", "shape": "C1-C2-O3-C4 178°; C2-O3-C4-P5 -175°; O3-C4-P5-C6 -48°; C4-P5-C7-N8 71°; C17-C18-B19-O20 9°; P5 on C7 equatorial; C11 on C10 equatorial; C17 on C18 equatorial; B19 on C18 axial", "relative_energy_kcal_per_mol": 0.00}
{"conformer": "2", "shape": "C1-C2-O3-C4 179°; C2-O3-C4-P5 -177°; O3-C4-P5-C6 -49°; C4-P5-C7-N8 73°; C17-C18-B19-O20 17°; P5 on C7 equatorial; C11 on C10 equatorial; C17 on C18 equatorial; B19 on C18 axial", "relative_energy_kcal_per_mol": 0.96}
{"conformer": "3", "shape": "C1-C2-O3-C4 70°; C2-O3-C4-P5 162°; O3-C4-P5-C6 -173°; C4-P5-C7-N8 -178°; C17-C18-B19-O20 10°; P5 on C7 equatorial; C11 on C10 equatorial; C17 on C18 equatorial; B19 on C18 axial", "relative_energy_kcal_per_mol": 5.02}
{"conformer": "4", "shape": "C1-C2-O3-C4 78°; C2-O3-C4-P5 80°; O3-C4-P5-C6 90°; C4-P5-C7-N8 -43°; C17-C18-B19-O20 -88°; P5 on C7 equatorial; C11 on C10 equatorial; C17 on C18 equatorial; B19 on C18 axial", "relative_energy_kcal_per_mol": 5.36}
{"conformer": "5", "shape": "C1-C2-O3-C4 -179°; C2-O3-C4-P5 179°; O3-C4-P5-C6 74°; C4-P5-C7-N8 -43°; C17-C18-B19-O20 -171°; P5 on C7 equatorial; C11 on C10 equatorial; C17 on C18 equatorial; B19 on C18 axial", "relative_energy_kcal_per_mol": 5.46}

C#CC[C@@H](N)C(=O)NCC=O

{"conformer": "1", "shape": "C2-C3-C4-N5 -54°; C3-C4-N5-H16 -78°; C3-C4-C6-O7 41°; C4-C6-N8-C9 -180°; C6-N8-C9-C10 -174°", "relative_energy_kcal_per_mol": 0.00}
{"conformer": "2", "shape": "C2-C3-C4-N5 -54°; C3-C4-N5-H16 41°; C3-C4-C6-O7 40°; C4-C6-N8-C9 -178°; C6-N8-C9-C10 -180°", "relative_energy_kcal_per_mol": 0.00}
{"conformer": "3", "shape": "C2-C3-C4-N5 60°; C3-C4-N5-H16 48°; C3-C4-C6-O7 35°; C4-C6-N8-C9 -176°; C6-N8-C9-C10 178°", "relative_energy_kcal_per_mol": 0.12}
{"conformer": "4", "shape": "C2-C3-C4-N5 62°; C3-C4-N5-H16 -45°; C3-C4-C6-O7 73°; C4-C6-N8-C9 177°; C6-N8-C9-C10 179°", "relative_energy_kcal_per_mol": 0.14}
{"conformer": "5", "shape": "C2-C3-C4-N5 59°; C3-C4-N5-H16 -70°; C3-C4-C6-O7 37°; C4-C6-N8-C9 -167°; C6-N8-C9-C10 83°", "relative_energy_kcal_per_mol": 1.01}

CO[C@@]12CCOC[C@@]1([Si](C)(C)C)[C@H](F)[C@H](NN)CN2

{"conformer": "1", "shape": "C1-O2-C3-C4 79°; C7-C8-Si9-C10 39°; C13-C15-N16-N17 61°; C15-N16-N17-H41 154°", "relative_energy_kcal_per_mol": 0.00}
{"conformer": "2", "shape": "C1-O2-C3-C4 63°; C7-C8-Si9-C10 -150°; C13-C15-N16-N17 171°; C15-N16-N17-H41 -88°; O2 on C3 axial; N19 on C3 equatorial; Si9 on C8 axial; C13 on C8 equatorial; O2 on C3 axial; C4 on C3 equatorial; C7 on C8 equatorial; Si9 on C8 axial; F14 on C13 equatorial; N16 on C15 axial", "relative_energy_kcal_per_mol": 0.57}
{"conformer": "3", "shape": "C1-O2-C3-C4 62°; C7-C8-Si9-C10 83°; C13-C15-N16-N17 170°; C15-N16-N17-H41 -30°; O2 on C3 axial; N19 on C3 equatorial; Si9 on C8 axial; C13 on C8 equatorial; O2 on C3 axial; C4 on C3 equatorial; C7 on C8 equatorial; Si9 on C8 axial; F14 on C13 equatorial; N16 on C15 axial", "relative_energy_kcal_per_mol": 0.98}
{"conformer": "4", "shape": "C1-O2-C3-C4 78°; C7-C8-Si9-C10 159°; C13-C15-N16-N17 68°; C15-N16-N17-H41 -146°", "relative_energy_kcal_per_mol": 4.86}

CO[C@@]12CCOC[C@]1([Si](C)(C)C)[C@@H](F)[C@@H](NN)CN2

{"conformer": "1", "shape": "C1-O2-C3-C4 62°; C7-C8-Si9-C10 45°; C13-C15-N16-N17 -178°; C15-N16-N17-H41 149°; O2 on C3 equatorial; N19 on C3 axial; Si9 on C8 axial; C13 on C8 equatorial; O2 on C3 axial; C4 on C3 equatorial; C7 on C8 axial; Si9 on C8 equatorial; F14 on C13 axial; N16 on C15 equatorial", "relative_energy_kcal_per_mol": 0.00}
{"conformer": "2", "shape": "C1-O2-C3-C4 63°; C7-C8-Si9-C10 45°; C13-C15-N16-N17 -175°; C15-N16-N17-H41 -33°; O2 on C3 equatorial; N19 on C3 axial; Si9 on C8 axial; C13 on C8 equatorial; O2 on C3 axial; C4 on C3 equatorial; C7 on C8 axial; Si9 on C8 equatorial; F14 on C13 axial; N16 on C15 equatorial", "relative_energy_kcal_per_mol": 0.64}
{"conformer": "3", "shape": "C1-O2-C3-C4 58°; C7-C8-Si9-C10 170°; C13-C15-N16-N17 -62°; C15-N16-N17-H41 -82°; O2 on C3 equatorial; N19 on C3 axial; Si9 on C8 axial; C13 on C8 equatorial; O2 on C3 axial; C4 on C3 equatorial; C7 on C8 axial; Si9 on C8 equatorial; F14 on C13 axial; N16 on C15 equatorial", "relative_energy_kcal_per_mol": 2.18}
{"conformer": "4", "shape": "C1-O2-C3-C4 64°; C7-C8-Si9-C10 -171°; C13-C15-N16-N17 77°; C15-N16-N17-H41 159°; O2 on C3 equatorial; N19 on C3 axial; Si9 on C8 axial; C13 on C8 equatorial; O2 on C3 axial; C4 on C3 equatorial; C7 on C8 axial; Si9 on C8 equatorial; F14 on C13 axial; N16 on C15 equatorial", "relative_energy_kcal_per_mol": 2.43}
{"conformer": "5", "shape": "C1-O2-C3-C4 58°; C7-C8-Si9-C10 170°; C13-C15-N16-N17 -158°; C15-N16-N17-H41 -87°; O2 on C3 equatorial; N19 on C3 axial; Si9 on C8 axial; C13 on C8 equatorial; O2 on C3 axial; C4 on C3 equatorial; C7 on C8 axial; Si9 on C8 equatorial; F14 on C13 axial; N16 on C15 equatorial", "relative_energy_kcal_per_mol": 4.15}